**Vibrations (computed, gas phase, harmonic)**

**C[Si](C)(CC#N)CC(=O)Cc1nn[nH]n1, C8H13N5OSi**

Harmonic vibrations (cm^-1): 39, 55, 67, 77, 82, 103, 135, 147, 171, 177, 183, 188, 221, 249, 256, 320, 342, 372, 390, 474, 522, 548, 624, 648, 674, 680, 702, 724, 728, 742, 756, 795, 814, 839, 865, 868, 873, 946, 956, 1042, 1064, 1094, 1130, 1151, 1176, 1180, 1189, 1199, 1257, 1268, 1295, 1297, 1303, 1384, 1442, 1453, 1457, 1460, 1461, 1468, 1472, 1497, 1539, 1753, 2285, 3029, 3034, 3051, 3056, 3059, 3104, 3112, 3115, 3119, 3130, 3131, 3151, 3590
Zero-point energy: 564.3 kJ/mol
Entropy at 298.15 K (vibrations below 60 cm^-1 counted as 60): 545.2 J/(mol K)
Rotational constants (GHz): 0.676, 0.543, 0.364

**O=C/C=C/C=C/C=C/c1ccncc1, C12H11NO**

Harmonic vibrations (cm^-1): 22, 42, 42, 85, 123, 140, 208, 218, 226, 252, 314, 382, 390, 395, 443, 537, 538, 602, 640, 677, 745, 801, 829, 865, 868, 881, 907, 949, 978, 991, 1004, 1007, 1012, 1034, 1090, 1109, 1129, 1166, 1178, 1207, 1235, 1248, 1264, 1278, 1317, 1325, 1333, 1353, 1376, 1420, 1445, 1530, 1596, 1627, 1643, 1663, 1679, 1740, 2921, 3138, 3146, 3148, 3157, 3164, 3173, 3175, 3184, 3192, 3204
Zero-point energy: 518.6 kJ/mol
Entropy at 298.15 K (vibrations below 60 cm^-1 counted as 60): 479.8 J/(mol K)
Rotational constants (GHz): 4.343, 0.157, 0.152

**O[C@@](OC(F)(F)F)(c1ccccc1)c1ncon1, C10H7F3N2O3**

Harmonic vibrations (cm^-1): 37, 47, 52, 57, 69, 99, 190, 194, 228, 294, 306, 331, 350, 376, 410, 452, 504, 516, 528, 581, 625, 626, 630, 649, 672, 708, 758, 774, 789, 862, 878, 908, 916, 932, 950, 980, 994, 1007, 1011, 1019, 1051, 1053, 1105, 1151, 1156, 1176, 1202, 1219, 1237, 1278, 1281, 1308, 1331, 1355, 1358, 1453, 1487, 1529, 1539, 1604, 1638, 1656, 3185, 3195, 3204, 3212, 3223, 3280, 3752
Zero-point energy: 445.8 kJ/mol
Entropy at 298.15 K (vibrations below 60 cm^-1 counted as 60): 513.1 J/(mol K)
Rotational constants (GHz): 0.470, 0.436, 0.279